Bond strengths, computed (gas phase, 298.15 K, some bonds left out, ±2 kJ/mol)

CC(=O)NC(=O)C(=O)c1ccc(N)cc1:

| bond | radicals formed | bond dissociation enthalpy (kJ/mol) |
| --- | --- | --- |
| C-H | CC(=O)NC(=O)C(=O)c1[c]cc(N)cc1 + hydrogen atom, [H] | 478 |
| C-H | CC(=O)NC(=O)C(=O)c1c[c]c(N)cc1 + hydrogen atom, [H] | 475 |
| N-H | CC(=O)[N]C(=O)C(=O)c1ccc(N)cc1 + hydrogen atom, [H] | 468 |
| C-N | CC(=O)NC(=O)C(=O)c1cc[c]cc1 + amino radical, [NH2] | 448 |
| C-N | acetyl radical, C[C]=O + [NH]C(=O)C(=O)c1ccc(N)cc1 | 431 |
| C-N | CC([NH])=O + Nc1ccc(C(=O)[C]=O)cc1 | 417 |
| C-H | [CH2]C(=O)NC(=O)C(=O)c1ccc(N)cc1 + hydrogen atom, [H] | 409 |
| N-H | CC(=O)NC(=O)C(=O)c1ccc([NH])cc1 + hydrogen atom, [H] | 391 |
| C-C | methyl radical, [CH3] + Nc1ccc(C(=O)C(=O)N[C]=O)cc1 | 380 |
| C-C | CC(=O)N[C]=O + Nc1ccc([C]=O)cc1 | 326 |

CC(=O)OC(=O)C(=O)C(=O)O:

| bond | radicals formed | bond dissociation enthalpy (kJ/mol) |
| --- | --- | --- |
| C-O | CC(=O)OC(=O)C(=O)[C]=O + hydroxyl radical, [OH] | 423 |
| C-H | [CH2]C(=O)OC(=O)C(=O)C(=O)O + hydrogen atom, [H] | 413 |
| C-C | methyl radical, [CH3] + O=[C]OC(=O)C(=O)C(=O)O | 408 |
| C-O | CC([O])=O + O=[C]C(=O)C(=O)O | 337 |
| C-C | CC(=O)OC(=O)[C]=O + O=[C]O | 325 |
| C-C | CC(=O)O[C]=O + O=[C]C(=O)O | 321 |